Relaxed molecules, computed positions (bohr). Atoms in the order of the SMILES, hydrogens last

C=C[C@@H](CCl)O/C=C\S(C)(=O)=O:

Bonds of each atom but hydrogen, with their lengths:
C1: C2 2.517, H13 2.041, H14 2.046
C2: C1 2.517, C3 2.839, H15 2.048
C3: C2 2.839, C4 2.859, O6 2.691, H16 2.069
C4: C3 2.859, Cl5 3.366, H17 2.052, H18 2.053
Cl5: C4 3.366
O6: C3 2.691, C7 2.537
C7: O6 2.537, C8 2.524, H19 2.051
C8: C7 2.524, S9 3.308, H20 2.036
S9: C8 3.308, C10 3.333, O11 2.711, O12 2.709
C10: S9 3.333, H21 2.056, H22 2.052, H23 2.052
O11: S9 2.711
O12: S9 2.709

Double bonds: C1=C2, C7=C8, S9=O11, S9=O12

C3 [C@@H]: H16, C4, O6 clockwise seen from C2
C7=C8 Z: O6 and S9 on the same side

atom x y z
C1 -3.654 3.227 0.220
C2 -2.049 3.675 2.106
C3 0.205 2.047 2.679
C4 -0.286 0.471 5.013
Cl5 2.473 -1.199 5.976
O6 0.700 0.313 0.682
C7 1.919 1.270 -1.326
C8 1.931 0.107 -3.566
S9 0.117 -2.586 -4.200
C10 1.381 -4.927 -2.192
O11 -2.441 -2.131 -3.425
O12 0.646 -3.285 -6.763
H13 -5.254 4.458 -0.079
H14 -3.412 1.644 -1.053
H15 -2.330 5.263 3.368
H16 1.884 3.216 2.986
H17 -1.753 -0.908 4.619
H18 -0.861 1.671 6.576
H19 2.956 3.012 -1.018
H20 3.022 0.824 -5.128
H21 0.251 -6.614 -2.513
H22 3.338 -5.260 -2.712
H23 1.211 -4.294 -0.247

C#CCC[N+](=O)[O-]:

Bonds of each atom but hydrogen, with their lengths:
C1: C2 2.275, H8 2.006
C2: C1 2.275, C3 2.759
C3: C2 2.759, C4 2.871, H9 2.060, H10 2.056
C4: C3 2.871, N5 2.830, H11 2.046, H12 2.056
N5: C4 2.830, O6 2.303, O7 2.306
O6: N5 2.303
O7: N5 2.306

Double bond: N5=O6
Triple bond: C1#C2

atom x y z
C1 -1.114 -3.501 2.911
C2 -1.069 -2.365 0.941
C3 -0.949 -0.923 -1.408
C4 1.212 0.967 -1.400
N5 0.817 2.946 0.584
O6 2.637 3.529 1.870
O7 -1.287 3.878 0.735
H8 -1.179 -4.506 4.646
H9 -0.662 -2.199 -2.999
H10 -2.722 0.073 -1.713
H11 3.020 0.105 -0.984
H12 1.296 1.993 -3.180

OC/C=C/c1cccc([SiH3])c1:

Bonds of each atom but hydrogen, with their lengths:
O1: C2 2.690, H12 1.813
C2: O1 2.690, C3 2.823, H13 2.067, H14 2.058
C3: C2 2.823, C4 2.528, H15 2.047
C4: C3 2.528, C5 2.773, H16 2.053
C5: C4 2.773, C6 2.644, C11 2.639
C6: C5 2.644, C7 2.621, H17 2.042
C7: C6 2.621, C8 2.633, H18 2.043
C8: C7 2.633, C9 2.640, H19 2.045
C9: C8 2.640, Si10 3.522, C11 2.644
Si10: C9 3.522, H20 2.791, H21 2.789, H22 2.790
C11: C5 2.639, C9 2.644, H23 2.049

Double bond: C3=C4
Aromatic bonds: C5:C6, C5:C11, C6:C7, C7:C8, C8:C9, C9:C11

C3=C4 E: C2 and C5 on opposite sides

atom x y z
O1 -3.976 7.696 -2.560
C2 -2.184 7.078 -0.651
C3 -2.290 4.343 0.040
C4 -0.316 2.786 -0.220
C5 -0.245 0.078 0.374
C6 -2.270 -1.197 1.499
C7 -2.110 -3.763 2.009
C8 0.074 -5.104 1.406
C9 2.132 -3.888 0.285
Si10 5.041 -5.661 -0.607
C11 1.932 -1.297 -0.204
H12 -3.683 6.583 -3.961
H13 -0.268 7.584 -1.237
H14 -2.692 8.257 0.958
H15 -4.097 3.659 0.716
H16 1.437 3.569 -0.946
H17 -3.971 -0.181 1.995
H18 -3.684 -4.724 2.887
H19 0.167 -7.103 1.829
H20 4.741 -6.884 -3.098
H21 7.184 -3.882 -0.747
H22 5.568 -7.641 1.286
H23 3.511 -0.305 -1.054

COCCC[S@@](C)=O:

Bonds of each atom but hydrogen, with their lengths:
C1: O2 2.663, H9 2.067, H10 2.067, H11 2.052
O2: C1 2.663, C3 2.668
C3: O2 2.668, C4 2.859, H12 2.074, H13 2.071
C4: C3 2.859, C5 2.876, H14 2.062, H15 2.060
C5: C4 2.876, S6 3.411, H16 2.063, H17 2.060
S6: C5 3.411, C7 3.391, O8 2.806
C7: S6 3.391, H18 2.057, H19 2.053, H20 2.057
O8: S6 2.806

Double bond: S6=O8

atom x y z
C1 -2.456 -4.880 2.199
O2 -1.218 -3.488 0.296
C3 -2.662 -1.379 -0.469
C4 -1.201 0.046 -2.471
C5 1.397 0.895 -1.575
S6 1.089 3.220 0.902
C7 4.388 3.987 1.070
O8 -0.209 5.427 -0.247
H9 -2.833 -3.700 3.854
H10 -4.249 -5.647 1.513
H11 -1.220 -6.427 2.736
H12 -3.046 -0.164 1.167
H13 -4.486 -1.999 -1.228
H14 -2.289 1.699 -3.051
H15 -0.962 -1.164 -4.121
H16 2.444 1.807 -3.101
H17 2.479 -0.686 -0.817
H18 5.001 4.650 -0.778
H19 4.590 5.482 2.463
H20 5.447 2.323 1.655

COc1ccc(C(=N)CSC)cc1:

Bonds of each atom but hydrogen, with their lengths:
C1: O2 2.674, H14 2.049, H15 2.063, H16 2.062
O2: C1 2.674, C3 2.562
C3: O2 2.562, C4 2.645, C13 2.626
C4: C3 2.645, C5 2.604, H17 2.041
C5: C4 2.604, C6 2.651, H18 2.041
C6: C5 2.651, C7 2.802, C12 2.628
C7: C6 2.802, N8 2.408, C9 2.879
N8: C7 2.408, H19 1.931
C9: C7 2.879, S10 3.394, H20 2.061, H21 2.063
S10: C9 3.394, C11 3.406
C11: S10 3.406, H22 2.055, H23 2.054, H24 2.054
C12: C6 2.628, C13 2.638, H25 2.043
C13: C3 2.626, C12 2.638, H26 2.038

Double bond: C7=N8
Aromatic bonds: C3:C4, C3:C13, C4:C5, C5:C6, C6:C12, C12:C13

atom x y z
C1 3.373 8.293 -0.031
O2 4.522 5.977 -0.712
C3 3.022 3.900 -0.745
C4 4.209 1.639 -1.436
C5 2.846 -0.578 -1.538
C6 0.263 -0.621 -0.942
C7 -1.150 -3.035 -1.099
N8 -0.092 -4.953 -2.098
C9 -3.825 -3.037 -0.035
S10 -5.280 -6.091 0.237
C11 -3.533 -7.277 2.910
C12 -0.887 1.638 -0.247
C13 0.465 3.901 -0.149
H14 4.851 9.709 -0.132
H15 1.856 8.785 -1.340
H16 2.623 8.216 1.888
H17 6.200 1.684 -1.885
H18 3.744 -2.327 -2.085
H19 -1.318 -6.445 -2.063
H20 -3.845 -2.127 1.814
H21 -5.052 -1.924 -1.264
H22 -3.834 -6.075 4.550
H23 -4.258 -9.157 3.311
H24 -1.527 -7.400 2.486
H25 -2.875 1.691 0.219
H26 -0.498 5.616 0.386

O=C(O)CSSCCO:

Bonds of each atom but hydrogen, with their lengths:
O1: C2 2.284
C2: O1 2.284, O3 2.532, C4 2.833
O3: C2 2.532, H10 1.827
C4: C2 2.833, S5 3.465, H11 2.053, H12 2.053
S5: C4 3.465, S6 3.824
S6: S5 3.824, C7 3.440
C7: S6 3.440, C8 2.874, H13 2.060, H14 2.062
C8: C7 2.874, O9 2.658, H15 2.060, H16 2.071
O9: C8 2.658, H17 1.827

Double bond: O1=C2

atom x y z
O1 -1.028 3.150 -1.728
C2 0.216 2.098 -3.329
O3 -0.124 2.528 -5.801
C4 2.202 0.133 -2.860
S5 0.645 -2.961 -2.774
S6 0.954 -4.101 0.863
C7 -1.542 -2.415 2.525
C8 -0.521 -0.344 4.236
O9 0.910 1.493 2.954
H10 -1.493 3.730 -5.943
H11 3.588 0.121 -4.375
H12 3.079 0.438 -1.029
H13 -2.819 -1.657 1.098
H14 -2.571 -3.806 3.646
H15 0.731 -1.164 5.651
H16 -2.121 0.511 5.235
H17 -0.107 2.239 1.632

C=C/C=C(\C(=O)OC)c1ccc(Cl)cc1:

Bonds of each atom but hydrogen, with their lengths:
C1: C2 2.535, H16 2.046, H17 2.040
C2: C1 2.535, C3 2.738, H18 2.040
C3: C2 2.738, C4 2.555, H19 2.052
C4: C3 2.555, C5 2.818, C9 2.796
C5: C4 2.818, O6 2.281, O7 2.538
O6: C5 2.281
O7: C5 2.538, C8 2.704
C8: O7 2.704, H20 2.053, H21 2.054, H22 2.049
C9: C4 2.796, C10 2.638, C15 2.641
C10: C9 2.638, C11 2.625, H23 2.044
C11: C10 2.625, C12 2.621, H24 2.041
C12: C11 2.621, Cl13 3.271, C14 2.624
Cl13: C12 3.271
C14: C12 2.624, C15 2.621, H25 2.041
C15: C9 2.641, C14 2.621, H26 2.043

Double bonds: C1=C2, C3=C4, C5=O6
Aromatic bonds: C9:C10, C9:C15, C10:C11, C11:C12, C12:C14, C14:C15

C3=C4 Z: C2 and C5 on the same side

atom x y z
C1 7.814 0.947 1.978
C2 5.799 -0.398 1.233
C3 3.384 0.813 0.790
C4 1.186 -0.252 0.040
C5 1.040 -3.010 -0.520
O6 2.775 -4.330 -1.192
O7 -1.307 -3.904 -0.156
C8 -1.578 -6.551 -0.636
C9 -1.124 1.304 -0.208
C10 -1.702 3.144 1.592
C11 -3.808 4.689 1.329
C12 -5.362 4.384 -0.760
Cl13 -7.998 6.290 -1.101
C14 -4.840 2.563 -2.576
C15 -2.733 1.031 -2.285
H16 7.695 2.971 2.252
H17 9.617 0.055 2.316
H18 5.949 -2.410 0.934
H19 3.350 2.836 1.131
H20 -1.056 -6.985 -2.573
H21 -0.384 -7.633 0.637
H22 -3.556 -6.967 -0.303
H23 -0.511 3.347 3.241
H24 -4.255 6.098 2.736
H25 -6.069 2.356 -4.192
H26 -2.330 -0.385 -3.701

C[C@@H](CCCO)OC(=O)CCC#N:

Bonds of each atom but hydrogen, with their lengths:
C1: C2 2.858, H14 2.056, H15 2.059, H16 2.057
C2: C1 2.858, C3 2.865, O7 2.757, H17 2.059
C3: C2 2.865, C4 2.888, H18 2.062, H19 2.065
C4: C3 2.888, C5 2.876, H20 2.062, H21 2.066
C5: C4 2.876, O6 2.678, H22 2.069, H23 2.057
O6: C5 2.678, H24 1.814
O7: C2 2.757, C8 2.535
C8: O7 2.535, O9 2.275, C10 2.846
O9: C8 2.275
C10: C8 2.846, C11 2.880, H25 2.063, H26 2.058
C11: C10 2.880, C12 2.762, H27 2.056, H28 2.058
C12: C11 2.762, N13 2.186
N13: C12 2.186

Double bond: C8=O9
Triple bond: C12#N13

C2 [C@@H]: H17, C3, O7 clockwise seen from C1

atom x y z
C1 -0.508 -2.851 -4.467
C2 0.128 -0.461 -3.034
C3 -1.234 1.852 -4.035
C4 -0.158 4.389 -3.171
C5 0.069 4.722 -0.323
O6 -2.241 4.323 0.971
O7 -0.694 -0.761 -0.420
C8 0.926 -1.899 1.163
O9 2.958 -2.720 0.552
C10 -0.134 -1.978 3.803
C11 1.678 -3.323 5.592
C12 0.645 -3.449 8.150
N13 -0.210 -3.536 10.160
H14 0.390 -4.480 -3.592
H15 -2.546 -3.139 -4.504
H16 0.168 -2.702 -6.404
H17 2.166 -0.169 -3.001
H18 -1.165 1.778 -6.095
H19 -3.228 1.702 -3.520
H20 -1.359 5.891 -3.915
H21 1.720 4.650 -3.992
H22 1.549 3.486 0.428
H23 0.627 6.657 0.096
H24 -2.632 2.560 0.802
H25 -0.487 -0.041 4.419
H26 -1.964 -2.919 3.751
H27 2.052 -5.233 4.928
H28 3.488 -2.346 5.647